# Isomers (calculated, isolated molecules, 298.15 K)

## C8H10O2S (±0.2 kcal/mol)

isomer,relative enthalpy (kcal/mol)
C#C[C@@H]1CCS[C@H]1C(=O)OC,0.0
C#C[C@@H]1CCS[C@@H]1C(=O)OC,1.7

## C12H16O2 (±0.6 kcal/mol)

isomer,relative enthalpy (kcal/mol)
C=C(C)CC(O)(O)Cc1ccccc1,0.0
C=C(C)C(O)(O)CCc1ccccc1,3.5
Cc1ccc(C(O)(O)CC2CC2)cc1,9.6
OC(O)(Cc1ccccc1)CC1CC1,9.7
COc1ccc([C@@H](O)CC2CC2)cc1,29.9

## C4H6ClFOS (±0.4 kcal/mol)

isomer,relative enthalpy (kcal/mol)
O=C(CCF)SCCl,0.0
FCC(=S)OCCCl,14.6

## C19H32O2 (±0.9 kcal/mol)

isomer,relative enthalpy (kcal/mol)
O[C@@H]([C@@H]1CC[C@@H]2CCCC[C@H]21)[C@@]12CCC[C@@H]1CCCCO2,0.0
CO[C@@H]1CCC[C@]2(C(=O)C3CCCCC3)CCCC[C@H]2C1,1.2

## C14H20 (±0.2 kcal/mol)

isomer,relative enthalpy (kcal/mol)
CC(C)(C)/C=C/CCc1ccccc1,0.0
CC(C)(C)/C=C\CCc1ccccc1,3.9

## C6H5F5O (±0.2 kcal/mol)

isomer,relative enthalpy (kcal/mol)
O=C(/C=C/C(F)F)CC(F)(F)F,0.0
O=C(/C=C\C(F)F)CC(F)(F)F,1.7

## C14H19N3O5 (±0.3 kcal/mol)

isomer,relative enthalpy (kcal/mol)
C[C@@H]1[C@H](CO)C[C@@H](O)[C@@H]1NC(=O)COC(=O)c1ccnnc1,0.0
C[C@@H]1[C@@H](CO)C[C@@H](O)[C@@H]1NC(=O)COC(=O)c1ccnnc1,2.0
C[C@@H]1[C@H](CO)C[C@@H](O)[C@H]1NC(=O)COC(=O)c1ccnnc1,2.1
C[C@@H]1[C@@H](CO)C[C@H](O)[C@@H]1NC(=O)COC(=O)c1ccnnc1,2.3

## C13H19N3O2S (±0.3 kcal/mol)

isomer,relative enthalpy (kcal/mol)
c1ncc(OC[C@@H]2C[C@@H]3CNCS[C@]34OCC[C@H]24)[nH]1,0.0
c1ncc(OC[C@@H]2C[C@@H]3CNCS[C@@]34OCC[C@@H]24)[nH]1,0.5
c1ncc(OC[C@@H]2C[C@@H]3CNCS[C@@]34OCC[C@H]24)[nH]1,12.5